Calculated bond lengths and angles (isolated molecules, atoms numbered as in the SMILES, hydrogens last):

C[C@@H](c1nn[nH]n1)[C@@H]1CCSCC[C@H]2C[C@@H]3NCC[C@@H]3[C@H]21

bond: length (Å)
C1-C2: 1.526
C2-C3: 1.496
C3:N4: 1.360
N4:N5: 1.308
N5:N6: 1.316
N6:N7: 1.323
C2-C8: 1.552
C8-C9: 1.546
C9-C10: 1.524
C10-S11: 1.806
S11-C12: 1.809
C12-C13: 1.530
C13-C14: 1.534
C14-C15: 1.530
C15-C16: 1.538
C16-N17: 1.465
N17-C18: 1.461
C18-C19: 1.521
C19-C20: 1.541
C20-C21: 1.546
N7:C3: 1.330
C21-C8: 1.532
C21-C14: 1.544
C20-C16: 1.559

angle: value (degrees)
C1-C2-C3: 110.5
C1-C2-C8: 110.5
C3-C2-C8: 112.3
C2-C3-N4: 124.7
C2-C3-N7: 123.8
N4-C3-N7: 111.5
C3-N4-N5: 106.8
N4-N5-N6: 105.5
N5-N6-N7: 114.9
N6-N7-C3: 101.3
C2-C8-C9: 110.2
C2-C8-C21: 113.5
C9-C8-C21: 112.0
C8-C9-C10: 116.2

N#C[C@@](N)(O)CC=O

bond: length (Å)
N1#C2: 1.156
C2-C3: 1.490
C3-N4: 1.433
C3-O5: 1.410
C3-C6: 1.529
C6-C7: 1.504
C7=O8: 1.210

angle: value (degrees)
N1-C2-C3: 178.9
C2-C3-N4: 107.5
C2-C3-O5: 109.8
C2-C3-C6: 109.0
N4-C3-O5: 110.6
N4-C3-C6: 108.7
O5-C3-C6: 111.1
C3-C6-C7: 114.4
C6-C7-O8: 124.2

Nc1ccc(CC(=O)c2ccco2)cc1

bond: length (Å)
N1-C2: 1.398
C2:C3: 1.395
C3:C4: 1.389
C4:C5: 1.392
C5-C6: 1.511
C6-C7: 1.513
C7=O8: 1.216
C7-C9: 1.467
C9:C10: 1.363
C10:C11: 1.423
C11:C12: 1.359
C12:O13: 1.352
C5:C14: 1.395
C14:C15: 1.387
C15:C2: 1.397
O13:C9: 1.366

angle: value (degrees)
N1-C2-C3: 120.7
N1-C2-C15: 120.6
C3-C2-C15: 118.6
C2-C3-C4: 120.4
C3-C4-C5: 121.1
C4-C5-C6: 121.6
C4-C5-C14: 118.2
C6-C5-C14: 120.2
C5-C6-C7: 109.5
C6-C7-O8: 122.3
C6-C7-C9: 117.8
O8-C7-C9: 119.9
C7-C9-C10: 131.2
C7-C9-O13: 118.7